Computed bond dissociation enthalpies (gas phase, 298.15 K, from a machine-learned potential, ±0.5 kcal/mol)

**N#CC1CCC(O)C1**

bond	radicals formed	bond dissociation enthalpy (kcal/mol)
C-C	[C]#N + OC1C[CH]CC1	118.2
O-H	N#CC1CCC([O])C1 + [H] (hydrogen atom)	105.6
C-H	N#CC1[CH]C(O)CC1 + [H] (hydrogen atom)	99.4
C-H	N#CC1[CH]CC(O)C1 + [H] (hydrogen atom)	98.0
C-H	N#CC1C[CH]C(O)C1 + [H] (hydrogen atom)	97.6
C-H	N#CC1CC[C](O)C1 + [H] (hydrogen atom)	94.9
C-O	N#CC1C[CH]CC1 + [OH] (hydroxyl radical)	93.4
C-H	N#C[C]1CCC(O)C1 + [H] (hydrogen atom)	88.5

**COP(C)(=O)OCBr**

bond	radicals formed	bond dissociation enthalpy (kcal/mol)
O-P	C[O] (methoxy radical) + C[P](=O)OCBr	111.2
O-P	CO[P](C)=O + [O]CBr	108.3
C-H	[CH2]P(=O)(OC)OCBr + [H] (hydrogen atom)	104.0
C-H	[CH2]OP(C)(=O)OCBr + [H] (hydrogen atom)	100.1
C-H	COP(C)(=O)O[CH]Br + [H] (hydrogen atom)	99.5
C-P	CO[P](=O)OCBr + [CH3] (methyl radical)	95.5
C-O	[CH3] (methyl radical) + CP([O])(=O)OCBr	93.2
C-O	COP(C)([O])=O + [CH2]Br	90.9
C-Br	[CH2]OP(C)(=O)OC + [Br] (bromine atom)	69.4